# Computed geometry and vibrations (gas phase, Å, at the energy minimum)

## O=C1O[C@H](F)C[C@H]1C1CC1, C7H9FO2

19
C7H9FO2
O -1.80 1.31 1.33
C -1.57 0.56 0.43
O -2.53 0.23 -0.49
C -2.03 -0.71 -1.39
F -2.40 -1.97 -0.95
C -0.52 -0.58 -1.36
C -0.28 -0.16 0.09
C 0.94 0.68 0.33
C 2.25 0.00 0.59
C 1.54 0.73 1.69
H -2.51 -0.56 -2.35
H -0.04 -1.51 -1.64
H -0.21 0.21 -2.04
H -0.24 -1.04 0.73
H 0.97 1.60 -0.25
H 2.26 -1.08 0.62
H 3.15 0.45 0.18
H 1.07 0.15 2.47
H 1.95 1.67 2.03

Harmonic vibrations (cm^-1): 61, 78, 119, 144, 261, 297, 377, 432, 482, 563, 590, 709, 772, 803, 818, 841, 890, 901, 941, 985, 996, 1041, 1056, 1078, 1102, 1130, 1136, 1149, 1200, 1211, 1219, 1234, 1283, 1307, 1348, 1390, 1403, 1443, 1477, 1490, 1522, 1875, 3046, 3074, 3145, 3145, 3150, 3155, 3160, 3234, 3249
Zero-point energy: 96.5 kcal/mol
Entropy at 298.15 K (vibrations below 60 cm^-1 counted as 60): 392.5 J/(mol K)
Rotational constants (GHz): 2.423, 0.959, 0.765

## C=CCCO/C=C/C(C)=O, C8H12O2

22
C8H12O2
C 1.63 3.89 -0.24
C 1.73 2.56 -0.21
C 1.56 1.75 1.04
C 0.43 0.74 0.92
O 0.79 -0.20 -0.09
C -0.10 -1.17 -0.35
C -1.30 -1.35 0.23
C -2.18 -2.47 -0.14
C -1.73 -3.47 -1.17
O -3.27 -2.58 0.40
H 1.42 4.46 0.65
H 1.75 4.44 -1.17
H 1.94 2.02 -1.12
H 2.48 1.20 1.26
H 1.35 2.40 1.88
H -0.51 1.24 0.65
H 0.28 0.21 1.87
H 0.28 -1.83 -1.11
H -1.69 -0.69 0.99
H -0.81 -3.96 -0.86
H -1.54 -2.98 -2.13
H -2.51 -4.21 -1.30

Harmonic vibrations (cm^-1): 38, 52, 84, 109, 139, 147, 160, 232, 262, 337, 371, 434, 474, 532, 584, 627, 694, 836, 846, 852, 879, 941, 977, 985, 1022, 1024, 1047, 1053, 1102, 1168, 1243, 1251, 1275, 1293, 1320, 1321, 1368, 1370, 1399, 1420, 1461, 1481, 1481, 1492, 1519, 1676, 1695, 1728, 3027, 3041, 3048, 3079, 3095, 3119, 3143, 3164, 3168, 3206, 3217, 3237
Zero-point energy: 116.3 kcal/mol
Entropy at 298.15 K (vibrations below 60 cm^-1 counted as 60): 444.4 J/(mol K)
Rotational constants (GHz): 3.983, 0.438, 0.424

## C=CCCO/C=C\C(C)=O, C8H12O2

22
C8H12O2
C -2.63 -2.39 0.13
C -1.59 -1.66 -0.27
C -0.17 -2.15 -0.27
C 0.72 -1.36 0.65
O 0.74 -0.00 0.19
C 1.51 0.83 0.93
C 1.61 2.15 0.73
C 0.92 2.98 -0.28
C -0.05 2.34 -1.24
O 1.15 4.17 -0.32
H -2.50 -3.41 0.47
H -3.63 -1.99 0.13
H -1.75 -0.64 -0.60
H -0.14 -3.20 0.04
H 0.24 -2.09 -1.28
H 0.34 -1.38 1.67
H 1.74 -1.75 0.64
H 2.08 0.35 1.72
H 2.27 2.69 1.38
H 0.45 1.57 -1.82
H -0.45 3.11 -1.89
H -0.86 1.85 -0.69

Harmonic vibrations (cm^-1): 18, 40, 65, 85, 116, 147, 193, 238, 302, 332, 345, 394, 474, 526, 609, 678, 720, 792, 799, 847, 891, 942, 965, 980, 1021, 1023, 1050, 1068, 1093, 1140, 1172, 1253, 1280, 1286, 1304, 1319, 1370, 1396, 1411, 1452, 1460, 1469, 1481, 1481, 1520, 1687, 1695, 1724, 3023, 3040, 3051, 3076, 3094, 3124, 3144, 3146, 3165, 3167, 3211, 3238
Zero-point energy: 116.0 kcal/mol
Entropy at 298.15 K (vibrations below 60 cm^-1 counted as 60): 447.9 J/(mol K)
Rotational constants (GHz): 2.669, 0.583, 0.506

## CCO[C@H]1CO[C@H]2CCS[C@]2([Si](C)(C)C)C1, C12H24O2SSi

40
C12H24O2SSi
C -2.24 3.21 -1.11
C -0.75 2.98 -1.18
O -0.52 1.59 -1.19
C 0.80 1.20 -1.52
C 1.84 1.61 -0.48
O 1.79 0.85 0.72
C 1.95 -0.51 0.40
C 2.15 -1.41 1.61
C 2.09 -2.84 1.06
S 1.27 -2.80 -0.59
C 0.76 -1.05 -0.38
Si -0.94 -1.02 0.55
C -1.18 0.44 1.69
C -1.16 -2.53 1.64
C -2.28 -1.12 -0.76
C 0.77 -0.32 -1.73
H -2.65 2.75 -0.22
H -2.72 2.77 -1.98
H -2.46 4.27 -1.09
H -0.26 3.45 -0.31
H -0.32 3.43 -2.08
H 1.08 1.68 -2.47
H 1.72 2.65 -0.20
H 2.83 1.49 -0.94
H 2.84 -0.62 -0.25
H 1.36 -1.23 2.33
H 3.10 -1.21 2.10
H 3.08 -3.25 0.90
H 1.54 -3.51 1.72
H -1.08 1.39 1.17
H -2.18 0.38 2.13
H -0.46 0.42 2.50
H -0.48 -2.55 2.49
H -2.17 -2.49 2.05
H -1.05 -3.47 1.09
H -2.32 -0.21 -1.36
H -3.25 -1.26 -0.28
H -2.11 -1.97 -1.42
H -0.08 -0.57 -2.36
H 1.68 -0.61 -2.26

Harmonic vibrations (cm^-1): 40, 56, 70, 83, 124, 133, 143, 157, 174, 182, 194, 197, 212, 225, 228, 232, 253, 258, 272, 288, 340, 354, 414, 450, 477, 502, 534, 538, 565, 651, 684, 687, 703, 706, 742, 766, 778, 820, 825, 833, 858, 866, 869, 873, 892, 922, 938, 989, 996, 1009, 1038, 1086, 1097, 1103, 1134, 1146, 1167, 1182, 1190, 1210, 1219, 1269, 1275, 1279, 1282, 1288, 1306, 1310, 1320, 1328, 1363, 1364, 1378, 1406, 1408, 1422, 1439, 1452, 1461, 1464, 1466, 1472, 1478, 1488, 1493, 1496, 1498, 1508, 1516, 1532, 2927, 2966, 2986, 2990, 3024, 3024, 3025, 3028, 3030, 3048, 3068, 3081, 3098, 3099, 3101, 3104, 3114, 3120, 3127, 3130, 3133, 3133, 3136, 3162
Zero-point energy: 217.4 kcal/mol
Entropy at 298.15 K (vibrations below 60 cm^-1 counted as 60): 582.0 J/(mol K)
Rotational constants (GHz): 0.667, 0.367, 0.311

## CCO[C@H]1CO[C@@H]2CCS[C@]2([Si](C)(C)C)C1, C12H24O2SSi

40
C12H24O2SSi
C -0.12 3.37 2.31
C -1.10 2.28 1.96
O -0.36 1.13 1.58
C -1.10 -0.07 1.58
C -2.28 -0.09 0.62
O -1.89 -0.04 -0.74
C -1.03 -1.09 -1.15
C -1.69 -2.47 -1.19
C -0.58 -3.42 -1.58
S 0.92 -2.85 -0.69
C 0.24 -1.19 -0.28
Si 1.52 0.14 -0.83
C 2.75 0.41 0.54
C 0.70 1.74 -1.35
C 2.42 -0.47 -2.36
C -0.14 -1.19 1.21
H -0.65 4.29 2.56
H 0.54 3.58 1.46
H 0.50 3.07 3.15
H -1.74 2.04 2.81
H -1.75 2.60 1.13
H -1.50 -0.25 2.59
H -2.93 0.77 0.77
H -2.87 -0.99 0.83
H -0.75 -0.83 -2.17
H -2.51 -2.48 -1.91
H -2.08 -2.74 -0.21
H -0.78 -4.45 -1.30
H -0.39 -3.39 -2.65
H 2.28 0.87 1.41
H 3.21 -0.53 0.85
H 3.56 1.07 0.21
H 0.17 2.21 -0.53
H -0.01 1.57 -2.16
H 1.47 2.42 -1.72
H 3.09 -1.30 -2.14
H 1.72 -0.81 -3.13
H 3.01 0.35 -2.78
H -0.62 -2.14 1.45
H 0.75 -1.13 1.83

Harmonic vibrations (cm^-1): 44, 55, 71, 80, 88, 123, 131, 153, 172, 181, 184, 194, 198, 209, 219, 229, 249, 254, 279, 295, 348, 381, 387, 408, 449, 496, 512, 564, 626, 653, 682, 692, 695, 703, 749, 767, 773, 823, 831, 844, 854, 862, 867, 871, 888, 922, 936, 969, 995, 1006, 1027, 1054, 1085, 1099, 1139, 1145, 1165, 1177, 1182, 1198, 1209, 1265, 1279, 1282, 1289, 1292, 1304, 1314, 1325, 1337, 1359, 1374, 1382, 1390, 1408, 1416, 1438, 1452, 1456, 1460, 1466, 1470, 1476, 1482, 1493, 1495, 1504, 1507, 1510, 1531, 2963, 2987, 3006, 3023, 3024, 3029, 3030, 3032, 3041, 3047, 3060, 3063, 3092, 3096, 3101, 3102, 3110, 3112, 3124, 3127, 3128, 3128, 3133, 3164
Zero-point energy: 217.2 kcal/mol
Entropy at 298.15 K (vibrations below 60 cm^-1 counted as 60): 589.3 J/(mol K)
Rotational constants (GHz): 0.620, 0.382, 0.298

## CCO[C@H]1CO[C@@H]2CCS[C@@]2([Si](C)(C)C)C1, C12H24O2SSi

40
C12H24O2SSi
C 1.84 -2.26 4.15
C 1.61 -1.72 2.76
O 0.27 -1.26 2.69
C -0.11 -0.82 1.40
C -1.64 -0.79 1.42
O -2.20 -0.23 0.24
C -1.70 1.07 0.05
C -2.36 1.81 -1.09
C -1.52 3.08 -1.31
S 0.11 2.84 -0.49
C -0.19 1.06 -0.23
Si 0.39 0.11 -1.79
C -0.51 -1.51 -2.09
C 0.21 1.11 -3.36
C 2.22 -0.23 -1.54
C 0.47 0.55 1.06
H 1.16 -3.07 4.36
H 2.86 -2.62 4.24
H 1.69 -1.47 4.89
H 1.76 -2.51 2.01
H 2.30 -0.91 2.54
H 0.22 -1.56 0.66
H -1.95 -0.21 2.29
H -2.03 -1.80 1.51
H -1.85 1.65 0.98
H -2.36 1.18 -1.98
H -3.40 2.06 -0.86
H -1.38 3.30 -2.36
H -1.98 3.95 -0.84
H -1.58 -1.34 -2.22
H -0.13 -1.95 -3.01
H -0.38 -2.23 -1.29
H 0.67 0.55 -4.18
H -0.83 1.28 -3.64
H 0.72 2.07 -3.29
H 2.76 0.68 -1.31
H 2.64 -0.66 -2.45
H 2.40 -0.95 -0.74
H 1.55 0.50 0.97
H 0.23 1.24 1.88

Harmonic vibrations (cm^-1): 41, 44, 49, 86, 111, 129, 148, 161, 171, 181, 190, 196, 202, 218, 229, 245, 249, 254, 277, 304, 312, 328, 369, 461, 470, 484, 534, 536, 556, 633, 666, 683, 691, 700, 708, 767, 772, 822, 825, 837, 859, 864, 867, 880, 906, 930, 942, 995, 1030, 1039, 1070, 1091, 1103, 1129, 1141, 1163, 1165, 1183, 1189, 1208, 1214, 1255, 1276, 1284, 1288, 1288, 1298, 1305, 1315, 1318, 1349, 1365, 1390, 1402, 1411, 1418, 1445, 1455, 1458, 1462, 1468, 1470, 1476, 1492, 1496, 1499, 1509, 1510, 1515, 1533, 2942, 2988, 3000, 3010, 3023, 3024, 3028, 3029, 3031, 3050, 3065, 3081, 3094, 3105, 3106, 3108, 3109, 3113, 3125, 3128, 3129, 3130, 3136, 3137
Zero-point energy: 217.4 kcal/mol
Entropy at 298.15 K (vibrations below 60 cm^-1 counted as 60): 587.8 J/(mol K)
Rotational constants (GHz): 0.647, 0.304, 0.278